## Computed electron affinities of radicals (gas phase, 298.15 K, ±0.5 kcal/mol)

radical: anion, electron affinity (kcal/mol)
- [C]#CCC(=O)C=CCC(C)C: [C-]#CCC(=O)C=CCC(C)C, 76.6
- C#C[CH]C(=O)C=CCC(C)C: C#C[CH-]C(=O)C=CCC(C)C, 51.2
- CN(CC(F)(F)F)C(=O)[CH]N: CN(CC(F)(F)F)C(=O)[CH-]N, 27.0
- CN(CC(F)(F)F)C(=O)C[NH]: CN(CC(F)(F)F)C(=O)C[NH-], 36.2
- [O]Nc1nnc[nH]1: [O-]Nc1nnc[nH]1, 35.9
- ONC1=NN=C[N]1: ONc1nnc[n-]1, 69.0
- CCC[N]C(=O)C(N)NC(C)=O: CCC[N-]C(=O)C(N)NC(C)=O, 72.4
- CCCNC(=O)[C](N)NC(C)=O: CCCNC(=O)[C-](N)NC(C)=O, 27.6
- CCCNC(=O)C([NH])NC(C)=O: CCCNC(=O)C([NH-])NC(C)=O, 45.8
- CCCNC(=O)C(N)[N]C(C)=O: CCCNC(=O)C(N)[N-]C(C)=O, 79.1
- [CH2]C(=O)NC(N)C(=O)NCCC: [CH2-]C(=O)NC(N)C(=O)NCCC, 47.4
- [C]#CC(C)(C)CCl: [C-]#CC(C)(C)CCl, 75.2
- COC(=O)c1ccc(C([NH])=O)nn1: COC(=O)c1ccc(C([NH-])=O)nn1, 77.3
- [CH2]C(=O)NCC(=NO)c1ccccc1: [CH2-]C(=O)NCC(=NO)c1ccccc1, 41.0
- CC(=O)[N]CC(=NO)c1ccccc1: CC(=O)[N-]CC(=NO)c1ccccc1, 69.6
- CC(=O)NCC(=N[O])c1ccccc1: CC(=O)NCC(=N[O-])c1ccccc1, 54.1